## Conformers, computed (gas phase, atoms numbered as in the SMILES, hydrogens last, ±0.1 kcal/mol)

### NS(=O)(=O)c1nc2ccccc2cc1/C=N/[C@@H]1CC[C@H]2CNC[C@H]21

conformer,shape,ΔE (kcal/mol)
1,H25-N1-S2-O3 -178°; N1-S2-C5-N6 1°; C13-C14-C15-N16 -11°; C15-N16-C17-C18 -129°,0.00
2,H25-N1-S2-O3 178°; N1-S2-C5-N6 3°; C13-C14-C15-N16 -16°; C15-N16-C17-C18 -132°,0.03
3,H25-N1-S2-O3 -51°; N1-S2-C5-N6 1°; C13-C14-C15-N16 -6°; C15-N16-C17-C18 -127°,0.81
4,H25-N1-S2-O3 103°; N1-S2-C5-N6 110°; C13-C14-C15-N16 -149°; C15-N16-C17-C18 -132°; hydrogen bond N1-H···N16 2.09 Å,4.11

### NS(=O)(=O)c1nc2ccccc2cc1/C=N\[C@@H]1CC[C@@H]2CNC[C@H]21

conformer,shape,ΔE (kcal/mol)
1,H25-N1-S2-O3 -50°; N1-S2-C5-N6 0°; C13-C14-C15-N16 60°; C15-N16-C17-C18 -162°,0.00
2,H25-N1-S2-O3 4°; N1-S2-C5-N6 -114°; C13-C14-C15-N16 71°; C15-N16-C17-C18 -104°,1.23
3,H25-N1-S2-O3 1°; N1-S2-C5-N6 -133°; C13-C14-C15-N16 -88°; C15-N16-C17-C18 -135°,1.72